**Geometry and vibrations (computed, isolated molecules, Å, at the energy minimum)**

COC1(S)CCCCCC1, C8H16OS

26
COC1(S)CCCCCC1
H -2.34 -1.90 1.39
H 1.77 -1.43 -1.67
H 0.04 0.56 -1.50
H 2.28 -0.05 1.83
C 2.02 0.70 1.07
H -1.23 0.24 2.06
H -0.49 -1.06 -1.91
H 1.29 -1.77 -0.03
C -2.74 0.48 -1.37
H 2.70 1.55 1.24
C -0.05 -0.46 -1.11
H -2.11 0.75 -2.22
H -3.14 -0.53 -1.53
C 1.35 -0.97 -0.77
H 0.27 1.87 0.56
C 0.59 1.16 1.32
C -1.03 -0.41 0.07
H 0.11 -0.88 1.83
H -3.56 1.18 -1.29
H 2.26 0.94 -1.05
H 3.33 -0.25 -0.33
H 0.56 1.70 2.27
O -2.04 0.56 -0.14
C 2.30 0.13 -0.31
S -1.74 -2.11 0.21
C -0.40 -0.01 1.40

Vibrational wavenumbers, cm⁻¹: 89, 130, 142, 202, 228, 242, 261, 279, 290, 324, 361, 392, 412, 464, 491, 549, 635, 760, 801, 831, 864, 877, 886, 928, 981, 1001, 1022, 1047, 1078, 1115, 1130, 1141, 1181, 1186, 1209, 1228, 1232, 1249, 1303, 1313, 1319, 1366, 1383, 1384, 1395, 1397, 1403, 1471, 1482, 1490, 1492, 1494, 1505, 1508, 1513, 1520, 2700, 3016, 3018, 3022, 3031, 3036, 3038, 3051, 3065, 3070, 3077, 3081, 3084, 3089, 3102, 3144
Zero-point energy: 607.7 kJ/mol
Entropy at 298.15 K (vibrations below 60 cm^-1 counted as 60): 419.1 J/(mol K)
Rotational constants (GHz): 1.675, 0.815, 0.766

CO[C@]1(S)Cc2cc(C)[nH]c2C1, C9H13NOS

25
CO[C@]1(S)Cc2cc(C)[nH]c2C1
N -0.18 1.84 1.24
C -0.42 -1.20 -0.59
H -1.25 2.43 3.81
C -0.73 -0.14 0.42
H 1.23 -2.14 -4.03
H 3.28 -1.25 -0.45
H 0.31 2.70 1.43
H -2.23 3.26 2.59
H 0.00 -2.54 -2.81
H -0.45 -2.22 -0.20
C 1.02 -0.80 -1.05
H 1.71 -2.95 -2.51
H -2.55 -0.35 1.73
C 1.22 0.70 -0.69
H -1.08 -1.15 -1.46
H -2.83 1.79 3.35
H 1.03 1.29 -1.59
C 1.03 -2.22 -2.96
O 1.25 -0.93 -2.43
C -1.69 0.21 1.40
S 2.16 -1.84 -0.04
H 2.24 0.90 -0.36
C -1.32 1.44 1.90
C 0.18 0.88 0.35
C -1.94 2.28 2.97

Vibrational wavenumbers, cm⁻¹: 46, 106, 110, 154, 169, 186, 216, 260, 261, 276, 310, 341, 388, 398, 438, 476, 561, 610, 638, 648, 685, 725, 799, 825, 848, 882, 967, 991, 1012, 1022, 1041, 1066, 1091, 1146, 1159, 1175, 1184, 1189, 1222, 1233, 1247, 1288, 1303, 1391, 1422, 1444, 1472, 1488, 1491, 1496, 1504, 1511, 1522, 1533, 1564, 1646, 2696, 3026, 3030, 3031, 3037, 3075, 3088, 3092, 3095, 3135, 3150, 3245, 3683
Zero-point energy: 541.7 kJ/mol
Entropy at 298.15 K (vibrations below 60 cm^-1 counted as 60): 452.5 J/(mol K)
Rotational constants (GHz): 2.021, 0.452, 0.441

CO[C@]1(SC)CCOC[C@H](C)C1, C9H18O2S

30
CO[C@]1(SC)CCOC[C@H](C)C1
H 1.36 0.44 1.96
O 1.28 -2.03 0.72
H 1.60 -1.97 -3.03
C -0.72 2.65 1.79
H -3.47 0.94 -1.23
H 0.46 1.15 -1.41
C -0.19 0.65 0.54
H -0.48 -1.99 1.79
C 1.71 -1.10 -2.39
C 0.55 -0.98 -1.40
H 0.95 -3.06 -0.98
H -0.11 2.50 2.69
H -0.25 0.26 2.66
H 1.77 -0.22 -3.03
C -2.40 1.08 -1.09
H -0.51 -2.44 -0.20
H -1.87 0.76 -1.98
H 1.71 0.51 -0.37
H -1.72 2.25 1.97
C 0.67 0.36 -0.69
H -0.39 -1.00 -1.96
C 0.37 -0.01 1.80
C 0.52 -2.20 -0.47
H 1.02 -1.82 2.71
H -2.19 2.13 -0.90
S -1.93 0.09 0.34
H 2.66 -1.19 -1.85
C 0.51 -1.52 1.79
O -0.13 2.06 0.65
H -0.78 3.71 1.59

Vibrational wavenumbers, cm⁻¹: 72, 88, 120, 132, 134, 152, 201, 217, 230, 255, 261, 288, 315, 330, 368, 410, 428, 483, 512, 581, 600, 621, 743, 825, 848, 874, 903, 931, 966, 974, 980, 997, 1006, 1034, 1071, 1118, 1128, 1154, 1180, 1184, 1185, 1211, 1228, 1279, 1291, 1304, 1329, 1335, 1352, 1371, 1391, 1392, 1408, 1416, 1436, 1467, 1469, 1475, 1489, 1497, 1498, 1507, 1508, 1510, 1520, 1522, 3011, 3020, 3024, 3029, 3033, 3036, 3039, 3050, 3082, 3083, 3087, 3090, 3092, 3106, 3110, 3136, 3140, 3152
Zero-point energy: 696.3 kJ/mol
Entropy at 298.15 K (vibrations below 60 cm^-1 counted as 60): 474.7 J/(mol K)
Rotational constants (GHz): 1.103, 0.667, 0.579

CO[C@]1(SC)CCOC[C@@H](C)C1, C9H18O2S

30
CO[C@]1(SC)CCOC[C@@H](C)C1
H -2.15 -2.99 0.94
C 0.34 0.79 -0.33
C -0.74 -1.12 2.20
H -1.70 -0.93 2.67
C -0.92 -1.21 0.69
H -1.73 1.49 -2.59
H 2.14 1.55 0.58
H 2.05 0.41 2.68
H 0.66 2.05 1.38
H -0.07 -1.74 0.25
H -0.14 0.89 -3.13
C -1.01 0.16 0.02
C -0.69 1.75 -2.75
H 1.63 -0.83 1.49
S 0.09 2.37 -1.25
H -1.55 0.05 -0.92
H -2.27 -2.25 -0.66
O 1.00 -0.17 -1.12
H -0.64 2.55 -3.48
O 0.09 -0.06 2.65
C 1.30 0.11 1.94
C -2.17 -2.03 0.41
C 1.16 1.20 0.90
H 3.04 -0.00 -0.72
C 2.32 0.12 -1.54
H 2.56 -0.59 -2.32
H -3.07 -1.50 0.73
H 2.39 1.14 -1.93
H -1.57 0.86 0.64
H -0.36 -2.08 2.58

Vibrational wavenumbers, cm⁻¹: 63, 79, 114, 128, 140, 150, 162, 209, 241, 255, 264, 277, 316, 340, 372, 378, 406, 440, 486, 539, 567, 714, 742, 825, 856, 865, 904, 929, 941, 970, 976, 981, 1014, 1044, 1085, 1110, 1134, 1152, 1175, 1181, 1184, 1202, 1224, 1273, 1292, 1309, 1326, 1340, 1351, 1368, 1390, 1398, 1407, 1411, 1428, 1465, 1466, 1476, 1480, 1496, 1505, 1507, 1509, 1510, 1513, 1523, 2987, 3018, 3023, 3028, 3048, 3050, 3052, 3062, 3078, 3086, 3087, 3099, 3101, 3103, 3115, 3136, 3141, 3148
Zero-point energy: 695.3 kJ/mol
Entropy at 298.15 K (vibrations below 60 cm^-1 counted as 60): 480.9 J/(mol K)
Rotational constants (GHz): 1.140, 0.616, 0.529